Heats of reaction (calculated, gas phase, 298.15 K, ±3 kJ/mol)

reaction	reaction enthalpy (kJ/mol)	Gibbs energy of reaction (kJ/mol)
O=C(C=CCO)OCB(O)O + C=CC=C (1,3-butadiene) → O=C(OCB(O)O)C1CC=CCC1CO	-175.6	-108.9
O=C(C=CCO)OCOC(F)(F)F + ClCl (chlorine) → O=C(C=CC(O)Cl)OCOC(F)(F)F + Cl (hydrogen chloride)	-133.3	-129.5
O=C(C=CCO)OCc1ccc([N+](=O)[O-])cc1 + BrBr (bromine) → O=C(OCc1ccc([N+](=O)[O-])cc1)C(Br)C(Br)CO	-105.1	-53.8
O=C(C=CF)OCCl + BrBr (bromine) → O=C(OCCl)C(Br)C(F)Br	-87.5	-38.6
O=C(C=CF)OCc1ccco1 + C (methane) → CC=CF + O=COCc1ccco1	37.9	27.4
O=C(C=CS)OCC(F)(F)F + Cl (hydrogen chloride) → O=C(OCC(F)(F)F)C(Cl)CS	-29.8	14.2
O=C(C=CS)OCC1CO1 + C (methane) → CC=CS + O=COCC1CO1	54.0	41.3
O=C(C=C[N+](=O)[O-])OC[SiH3] + O (water) → O=C(OC[SiH3])C(O)C[N+](=O)[O-]	-57.8	-6.0
O=C(C=C[SiH3])OCC(F)(F)F + Cl (hydrogen chloride) → O=C(CC([SiH3])Cl)OCC(F)(F)F	-46.5	-3.7
O=C(C=C[SiH3])OCC(F)F + Cl (hydrogen chloride) → O=C(CC([SiH3])Cl)OCC(F)F	-47.1	-3.8
O=C(C=Cc1ccc(Cl)cc1)OC[N+](=O)[O-] + [H][H] (hydrogen) → O=C(CCc1ccc(Cl)cc1)OC[N+](=O)[O-]	-108.4	-70.9
O=C(C=Cc1ccc(F)cc1)OCC(F)F + O (water) → O=C(O)C=Cc1ccc(F)cc1 + OCC(F)F	9.9	1.3